Relaxed molecules, computed positions (pm). Atoms in the order of the SMILES, hydrogens last

# COC[C@H](C=O)CCc1ccccc1

Double bond: C5=O6
Aromatic bonds: C9:C10, C9:C14, C10:C11, C11:C12, C12:C13, C13:C14

Angles: C1–O2–C3 112°, O2–C3–C4 108°, C3–C4–C5 110°, C3–C4–C7 110°, C5–C4–C7 109°, C4–C5–O6 125°, C4–C7–C8 114°, C7–C8–C9 112°, C8–C9–C10 121°, C8–C9–C14 120°, C10–C9–C14 119°, C9–C10–C11 121°, C10–C11–C12 120°, C11–C12–C13 120°, C12–C13–C14 120°, C9–C14–C13 121°

C4 [C@H]: H20, C5, C7 anticlockwise seen from C3

Positions:
C1 -220.9 -70.2 -381.6
O2 -110.8 -66.9 -293.7
C3 -149.0 -95.4 -161.2
C4 -25.1 -91.0 -74.4
C5 75.7 -190.7 -125.2
O6 195.2 -173.7 -124.6
C7 -60.1 -125.9 70.8
C8 55.0 -102.1 169.1
C9 92.4 43.3 179.7
C10 201.7 94.6 110.0
C11 233.5 229.9 117.7
C12 156.1 315.7 194.9
C13 46.8 265.5 264.9
C14 15.6 130.2 257.2
H15 -183.8 -46.0 -480.7
H16 -296.6 3.3 -352.4
H17 -267.1 -169.3 -383.3
H18 -195.6 -194.8 -155.9
H19 -222.6 -22.4 -125.6
H20 19.7 8.3 -79.1
H21 32.9 -286.8 -160.2
H22 -146.1 -65.6 101.1
H23 -91.5 -230.6 76.3
H24 142.2 -159.9 138.2
H25 24.8 -139.1 267.1
H26 261.2 28.2 48.6
H27 318.7 268.2 63.2
H28 180.7 420.8 200.9
H29 -13.7 331.4 325.6
H30 -69.1 91.5 312.7

# CP(C)[C@H](Cl)CC(=O)O

Double bond: C7=O8

Angles: C1–P2–C3 100°, C1–P2–C4 100°, C3–P2–C4 101°, P2–C4–Cl5 115°, P2–C4–C6 112°, Cl5–C4–C6 108°, C4–C6–C7 112°, C6–C7–O8 125°, C6–C7–O9 112°, O8–C7–O9 123°

C4 [C@H]: H16, Cl5, C6 anticlockwise seen from P2

Positions:
C1 -84.8 261.6 14.2
P2 -7.2 129.6 -86.0
C3 167.8 149.7 -35.6
C4 -56.3 -19.2 12.3
Cl5 -19.3 -9.9 188.7
C6 6.0 -146.0 -42.9
C7 -63.4 -269.6 8.2
O8 -178.8 -275.7 41.1
O9 18.8 -376.2 8.9
H10 -55.2 358.0 -26.9
H11 -55.0 256.2 118.8
H12 -193.2 253.7 7.0
H13 179.2 151.1 72.8
H14 204.3 243.7 -76.9
H15 228.4 69.5 -77.4
H16 -164.8 -27.6 6.9
H17 112.2 -151.4 -19.9
H18 -4.4 -146.7 -151.8
H19 -34.0 -451.2 38.9

# CS[C@H]1CC[C@H]([C@H]2CO2)C1=O

Double bond: C10=O11

Angles: C1–S2–C3 100°, S2–C3–C4 109°, S2–C3–C10 106°, C4–C3–C10 104°, C3–C4–C5 104°, C4–C5–C6 105°, C5–C6–C7 116°, C5–C6–C10 105°, C7–C6–C10 108°, C6–C7–C8 124°, C6–C7–O9 117°, C8–C7–O9 59°, C7–C8–O9 59°, C7–O9–C8 62°, C3–C10–C6 109°, C3–C10–O11 126°, C6–C10–O11 125°

C6 [C@H]: H20, C7, C10 anticlockwise seen from C5

Positions:
C1 152.5 172.1 273.6
S2 20.7 208.9 156.6
C3 -38.2 40.6 121.0
C4 -152.5 48.9 20.3
C5 -82.8 69.3 -115.4
C6 47.5 -10.1 -106.2
C7 44.3 -147.9 -168.3
C8 -78.9 -222.6 -193.1
O9 -9.0 -157.9 -300.0
C10 73.0 -27.4 43.6
O11 166.1 -87.5 91.8
H12 228.3 108.6 228.5
H13 112.2 124.0 362.5
H14 196.3 267.7 301.1
H15 -61.4 -10.6 214.1
H16 -206.8 -45.8 21.7
H17 -223.3 128.2 43.8
H18 -60.1 174.9 -129.3
H19 -144.1 37.9 -199.7
H20 131.9 43.3 -150.1
H21 135.0 -205.0 -152.5
H22 -174.8 -178.6 -168.8
H23 -75.7 -330.7 -195.3

# OC[C@H](Cc1ccc(F)cc1)Oc1ccccc1

Aromatic bonds: C5:C6, C5:C11, C6:C7, C7:C8, C8:C10, C10:C11, C13:C14, C13:C18, C14:C15, C15:C16, C16:C17, C17:C18

Angles: O1–C2–C3 111°, C2–C3–C4 113°, C2–C3–O12 104°, C4–C3–O12 112°, C3–C4–C5 114°, C4–C5–C6 121°, C4–C5–C11 121°, C6–C5–C11 119°, C5–C6–C7 121°, C6–C7–C8 119°, C7–C8–F9 119°, C7–C8–C10 122°, F9–C8–C10 119°, C8–C10–C11 118°, C5–C11–C10 121°, C3–O12–C13 119°, O12–C13–C14 125°, O12–C13–C18 115°, C14–C13–C18 120°, C13–C14–C15 119°, C14–C15–C16 121°, C15–C16–C17 119°, C16–C17–C18 120°, C13–C18–C17 120°

C3 [C@H]: H22, C4, O12 anticlockwise seen from C2

Positions:
O1 -38.9 -327.6 -148.7
C2 -90.1 -249.0 -43.2
C3 17.1 -160.5 16.8
C4 -31.5 -80.8 138.1
C5 -150.4 7.1 110.2
C6 -134.8 128.9 43.8
C7 -244.3 209.5 15.2
C8 -369.8 166.8 54.3
F9 -476.2 244.5 27.6
C10 -389.6 47.3 120.9
C11 -278.6 -32.0 148.4
O12 56.5 -75.0 -90.6
C13 172.9 -4.5 -80.9
C14 269.7 -23.9 17.3
C15 385.6 53.6 15.2
C16 405.7 149.4 -83.0
C17 308.3 168.0 -180.8
C18 192.4 92.0 -179.9
H19 -0.6 -266.7 -212.3
H20 -173.5 -186.8 -77.0
H21 -126.9 -318.0 32.7
H22 101.3 -224.0 45.1
H23 51.1 -20.1 175.4
H24 -56.1 -152.6 216.7
H25 -36.0 161.3 13.9
H26 -233.4 304.0 -35.9
H27 -489.2 18.0 150.4
H28 -292.4 -125.7 200.8
H29 257.0 -97.9 94.7
H30 460.3 37.9 91.7
H31 495.8 208.9 -83.5
H32 322.4 242.3 -258.1
H33 115.8 105.2 -254.8